Relaxed molecules: calculated positions (Å); atoms in the order of the SMILES, hydrogens last

**CC(=O)N/C(CB(O)O)=N\O**

Bonds of each atom but hydrogen, with their lengths:
C1: C2 1.508, H12 1.084, H13 1.089, H14 1.090
C2: C1 1.508, O3 1.219, N4 1.368
O3: C2 1.219
N4: C2 1.368, C5 1.396, H15 1.008
C5: N4 1.396, C6 1.492, N10 1.285
C6: C5 1.492, B7 1.593, H16 1.089, H17 1.089
B7: C6 1.593, O8 1.361, O9 1.354
O8: B7 1.361, H18 0.960
O9: B7 1.354, H19 0.969
N10: C5 1.285, O11 1.419
O11: N10 1.419, H20 0.958

Double bonds: C2=O3, C5=N10

atom,x (Å),y (Å),z (Å)
C1,-0.187,2.978,-0.141
C2,-0.353,1.504,-0.414
O3,-0.659,1.080,-1.515
N4,-0.117,0.720,0.682
C5,-0.288,-0.654,0.857
C6,-0.711,-1.567,-0.245
B7,0.458,-1.913,-1.271
O8,1.088,-3.110,-1.120
O9,0.839,-1.083,-2.271
N10,-0.077,-1.175,2.013
O11,0.341,-0.184,2.938
H12,-0.431,3.530,-1.041
H13,0.842,3.189,0.147
H14,-0.838,3.294,0.674
H15,0.143,1.196,1.532
H16,-1.555,-1.125,-0.773
H17,-1.034,-2.487,0.239
H18,1.776,-3.227,-1.779
H19,0.314,-0.269,-2.255
H20,0.451,-0.697,3.740

**C[S@@](=O)[C@H]1COC(=O)[C@@H]1C1CCC1**

Bonds of each atom but hydrogen, with their lengths:
C1: S2 1.798, H14 1.089, H15 1.088, H16 1.088
S2: C1 1.798, O3 1.482, C4 1.823
O3: S2 1.482
C4: S2 1.823, C5 1.524, C9 1.519, H17 1.089
C5: C4 1.524, O6 1.436, H18 1.090, H19 1.089
O6: C5 1.436, C7 1.356
C7: O6 1.356, O8 1.196, C9 1.519
O8: C7 1.196
C9: C4 1.519, C7 1.519, C10 1.522, H20 1.093
C10: C9 1.522, C11 1.545, C13 1.545, H21 1.093
C11: C10 1.545, C12 1.545, H22 1.086, H23 1.089
C12: C11 1.545, C13 1.545, H24 1.086, H25 1.088
C13: C10 1.545, C12 1.545, H26 1.091, H27 1.088

Double bonds: S2=O3, C7=O8

atom,x (Å),y (Å),z (Å)
C1,0.462,2.771,-1.683
S2,1.314,1.241,-2.089
O3,2.742,1.604,-2.251
C4,1.199,0.398,-0.477
C5,1.837,1.203,0.649
O6,0.757,1.871,1.320
C7,-0.440,1.339,0.968
O8,-1.476,1.740,1.411
C9,-0.234,0.198,-0.013
C10,-0.450,-1.134,0.691
C11,-1.880,-1.507,1.141
C12,-1.583,-2.959,0.704
C13,-0.431,-2.416,-0.171
H14,-0.582,2.585,-1.437
H15,0.521,3.373,-2.587
H16,0.977,3.276,-0.869
H17,1.727,-0.537,-0.658
H18,2.345,0.558,1.366
H19,2.538,1.951,0.282
H20,-0.964,0.285,-0.822
H21,0.246,-1.233,1.528
H22,-2.149,-1.319,2.176
H23,-2.619,-1.037,0.494
H24,-2.377,-3.507,0.205
H25,-1.204,-3.555,1.532
H26,-0.770,-2.203,-1.186
H27,0.493,-2.989,-0.218

**CC(=O)NC=C=CCC1CC1**

Bonds of each atom but hydrogen, with their lengths:
C1: C2 1.509, H12 1.089, H13 1.086, H14 1.087
C2: C1 1.509, O3 1.215, N4 1.368
O3: C2 1.215
N4: C2 1.368, C5 1.402, H15 1.003
C5: N4 1.402, C6 1.310, H16 1.081
C6: C5 1.310, C7 1.309
C7: C6 1.309, C8 1.508, H17 1.086
C8: C7 1.508, C9 1.501, H18 1.093, H19 1.095
C9: C8 1.501, C10 1.501, C11 1.500, H20 1.082
C10: C9 1.501, C11 1.506, H21 1.079, H22 1.081
C11: C9 1.500, C10 1.506, H23 1.080, H24 1.080

Double bonds: C2=O3, C5=C6, C6=C7

atom,x (Å),y (Å),z (Å)
C1,2.752,-2.947,1.872
C2,1.299,-2.615,1.639
O3,0.420,-2.986,2.392
N4,1.039,-1.876,0.517
C5,-0.267,-1.515,0.157
C6,-0.562,-0.815,-0.910
C7,-0.884,-0.111,-1.966
C8,-1.002,1.392,-1.993
C9,-0.606,2.063,-0.710
C10,-1.203,3.397,-0.366
C11,-1.609,2.166,0.400
H12,2.881,-4.022,1.757
H13,3.004,-2.689,2.896
H14,3.424,-2.433,1.189
H15,1.798,-1.595,-0.076
H16,-1.017,-1.873,0.849
H17,-1.096,-0.632,-2.895
H18,-0.403,1.775,-2.823
H19,-2.039,1.651,-2.229
H20,0.420,1.903,-0.407
H21,-0.579,4.122,0.133
H22,-1.919,3.815,-1.059
H23,-2.592,1.760,0.215
H24,-1.259,2.062,1.416